Bonds broken and formed, computed (gas phase, 298.15 K, bond dissociation enthalpies in kJ/mol, machine-learned potential, ±3 kJ/mol):

O=S(=O)(Nc1ccc(OCC2CCCCS2)cc1)c1ccncn1 + [H][H] -> COc1ccc(NS(=O)(=O)c2ccncn2)cc1 + C1CCSCC1
Broken: C-C in O=S(=O)(Nc1ccc(OCC2CCCCS2)cc1)c1ccncn1 342, H-H in [H][H] 435
Formed: C-H in COc1ccc(NS(=O)(=O)c2ccncn2)cc1 409, C-H in C1CCSCC1 390
ΔH = 777 - 799 = -22 kJ/mol

O=S(=O)(Nc1ccc2[nH]cnc2c1)c1ccccc1 + OO -> ONc1ccc2[nH]cnc2c1 + O=S(=O)(O)c1ccccc1
Broken: N-S in O=S(=O)(Nc1ccc2[nH]cnc2c1)c1ccccc1 258, O-O in OO 210
Formed: N-O in ONc1ccc2[nH]cnc2c1 203, S-O in O=S(=O)(O)c1ccccc1 371
ΔH = 468 - 574 = -106 kJ/mol